**Tautomeric equilibria (computed, gas phase, 298.15 K, ±3 kJ/mol)**

tautomer A	tautomer B	ΔH (A to B) (kJ/mol)	ΔG (A to B) (kJ/mol)
OC(C=Cc1ccc(F)cc1)=Cc1ccccc1	O=C(C=Cc1ccc(F)cc1)Cc1ccccc1	-22	-24